Computed positions (Å) and forces (eV/Å, ±0.009), distorted molecules. Atoms in the order of the SMILES, hydrogens last

C#CCN(C(=O)O)N(C)C

Energy above the relaxed shape: 3.705 eV

{"atoms": ["C", "C", "C", "N", "C", "O", "O", "N", "C", "C", "H", "H", "H", "H", "H", "H", "H", "H", "H", "H"],
 "positions": [[0.643, 2.25, 2.221], [0.013, 1.333, 1.915], [-0.852, 0.0, 1.393], [-0.777, -0.068, -0.042], [-1.794, 0.763, -0.684], [-2.596, 1.222, 0.032], [-1.682, 0.703, -2.095], [0.155, -0.472, -0.902], [1.421, 0.058, -0.554], [0.323, -1.905, -0.744], [1.171, 2.944, 2.774], [-1.736, -0.024, 1.703], [-0.079, -1.013, 1.7], [-0.838, 0.241, -2.286], [1.895, -0.105, 0.437], [2.297, -0.065, -1.371], [1.33, 1.228, -0.736], [1.126, -2.219, -1.521], [0.735, -2.214, 0.349], [-0.532, -2.423, -0.981]],
 "forces": [[2.685, 3.788, 1.767], [-5.655, -7.783, -2.555], [13.724, -0.368, -1.735], [-5.495, 3.237, -0.914], [3.456, -3.458, -1.519], [-2.343, 1.907, -0.126], [-0.857, 0.926, 2.289], [3.043, -3.232, 0.845], [4.061, 5.186, -2.745], [4.053, -1.106, 0.272], [0.74, 1.126, 0.248], [-7.132, -0.247, 2.74], [-2.688, 3.002, -0.159], [-0.398, 0.143, 0.585], [-0.854, -0.29, -0.432], [-2.156, -0.716, 1.618], [0.071, -2.038, 1.052], [-1.182, 0.349, 1.467], [-0.946, 0.661, -2.442], [-2.126, -1.088, -0.253]]}

NC(=O)CSCc1ccco1

Energy above the relaxed shape: 1.158 eV

{"atoms": ["N", "C", "O", "C", "S", "C", "C", "C", "C", "C", "O", "H", "H", "H", "H", "H", "H", "H", "H", "H"],
 "positions": [[-1.745, -1.125, 0.071], [-1.155, -0.971, -1.206], [-1.715, -0.254, -1.983], [0.078, -1.723, -1.479], [1.178, -2.136, -0.029], [1.999, -0.525, 0.181], [1.004, 0.542, 0.594], [0.491, 1.629, -0.175], [-0.43, 2.348, 0.779], [-0.442, 1.62, 1.853], [0.374, 0.561, 1.738], [-1.165, -1.537, 0.79], [-2.586, -0.508, 0.233], [0.611, -1.173, -2.159], [-0.231, -2.664, -1.865], [2.703, -0.648, 1.018], [2.527, -0.219, -0.682], [0.697, 1.852, -1.149], [-1.093, 3.168, 0.416], [-1.024, 1.738, 2.82]],
 "forces": [[-0.091, 0.459, -1.42], [-2.192, 0.536, 3.825], [-0.063, 0.59, -1.845], [0.167, -1.064, 2.408], [-0.35, 0.143, -0.849], [-1.466, 0.289, 2.376], [-0.548, 2.81, -4.28], [-0.286, -1.393, 4.758], [0.345, 1.128, -5.395], [-1.49, -0.629, 3.628], [0.456, -1.668, 3.1], [-0.517, 0.327, 0.163], [1.787, -1.232, -0.018], [1.454, 1.032, -1.852], [0.019, -0.855, -0.533], [-0.072, -0.215, -0.384], [0.397, 0.263, -0.913], [0.547, 0.652, -2.21], [0.82, -0.722, 0.92], [1.086, -0.447, -1.48]]}

O[C@H](CCCl)Cc1ccccc1

Energy above the relaxed shape: 5.727 eV

{"atoms": ["O", "C", "C", "C", "Cl", "C", "C", "C", "C", "C", "C", "C", "H", "H", "H", "H", "H", "H", "H", "H", "H", "H", "H", "H", "H"],
 "positions": [[1.115, 1.614, 0.132], [1.307, 0.046, -0.218], [2.665, 0.146, -1.022], [3.727, 0.755, 0.065], [4.228, -0.52, 1.172], [0.02, -0.428, -1.121], [-1.26, -0.392, -0.247], [-1.516, -1.418, 0.528], [-2.748, -1.375, 1.342], [-3.654, -0.32, 1.006], [-3.283, 0.749, 0.298], [-2.073, 0.655, -0.414], [0.117, 1.571, 0.801], [1.361, -0.356, 0.629], [2.774, -0.847, -1.268], [2.492, 0.999, -1.87], [3.526, 1.667, 0.331], [4.619, 0.78, -0.643], [0.071, 0.297, -1.792], [0.42, -1.278, -1.424], [-0.751, -2.24, 0.641], [-2.941, -2.36, 2.06], [-4.539, -0.318, 1.848], [-3.986, 1.566, 0.175], [-1.888, 1.512, -0.99]],
 "forces": [[-4.662, -2.943, 2.639], [-1.482, 7.217, -7.764], [-2.703, 4.649, 2.762], [2.452, -6.763, -6.801], [-0.407, 0.311, 0.812], [0.811, 2.348, 6.804], [4.099, 0.542, -4.358], [-2.239, -3.647, 4.699], [1.597, -2.364, -1.369], [-1.946, -3.293, 6.605], [0.46, 0.83, -1.887], [-3.045, 2.326, 1.061], [4.492, 0.328, -3.044], [0.659, -3.719, 6.736], [1.533, -1.901, -1.326], [0.563, -2.507, 1.761], [-1.494, 4.581, 2.476], [-0.69, 0.535, 1.165], [-0.447, 2.806, -3.394], [0.579, -4.411, -1.787], [-1.146, 0.891, -0.053], [0.107, 3.114, -1.895], [1.64, 0.342, -2.746], [0.37, 0.095, -0.052], [0.897, 0.636, -1.039]]}